Computed bond strengths of CCc1cccc2cc(Cc3ccccc3)[nH]c12 (isolated molecules, 298.15 K, ±3 kJ/mol)

{"bond": "C-C", "radicals_formed": "[CH3] + [CH2]c1cccc2cc(Cc3ccccc3)[nH]c12", "bond_dissociation_enthalpy_kj_per_mol": 321.0}
{"bond": "C-H", "radicals_formed": "CCc1cccc2cc([CH]c3ccccc3)[nH]c12 + [H]", "bond_dissociation_enthalpy_kj_per_mol": 334.5}
{"bond": "C-H", "radicals_formed": "C[CH]c1cccc2cc(Cc3ccccc3)[nH]c12 + [H]", "bond_dissociation_enthalpy_kj_per_mol": 363.9}
{"bond": "C-C", "radicals_formed": "[CH2]c1cc2cccc(CC)c2[nH]1 + [c]1ccccc1", "bond_dissociation_enthalpy_kj_per_mol": 370.8}
{"bond": "N-H", "radicals_formed": "CCc1cccc2c1[N]C(Cc1ccccc1)=C2 + [H]", "bond_dissociation_enthalpy_kj_per_mol": 379.1}
{"bond": "C-C", "radicals_formed": "CCc1cccc2c[c][nH]c12 + [CH2]c1ccccc1", "bond_dissociation_enthalpy_kj_per_mol": 416.6}
{"bond": "C-H", "radicals_formed": "[CH2]Cc1cccc2cc(Cc3ccccc3)[nH]c12 + [H]", "bond_dissociation_enthalpy_kj_per_mol": 421.9}
{"bond": "C-C", "radicals_formed": "[CH2]C + [c]1cccc2cc(Cc3ccccc3)[nH]c12", "bond_dissociation_enthalpy_kj_per_mol": 433.6}
{"bond": "C-H", "radicals_formed": "CCc1cccc2cc(Cc3c[c]ccc3)[nH]c12 + [H]", "bond_dissociation_enthalpy_kj_per_mol": 471.1}
{"bond": "C-H", "radicals_formed": "CCc1cccc2cc(Cc3[c]cccc3)[nH]c12 + [H]", "bond_dissociation_enthalpy_kj_per_mol": 471.3}
{"bond": "C-H", "radicals_formed": "CCc1c[c]cc2cc(Cc3ccccc3)[nH]c12 + [H]", "bond_dissociation_enthalpy_kj_per_mol": 472.0}
{"bond": "C-H", "radicals_formed": "CCc1[c]ccc2cc(Cc3ccccc3)[nH]c12 + [H]", "bond_dissociation_enthalpy_kj_per_mol": 472.3}
{"bond": "C-H", "radicals_formed": "CCc1cccc2cc(Cc3cc[c]cc3)[nH]c12 + [H]", "bond_dissociation_enthalpy_kj_per_mol": 472.5}
{"bond": "C-H", "radicals_formed": "CCc1cc[c]c2cc(Cc3ccccc3)[nH]c12 + [H]", "bond_dissociation_enthalpy_kj_per_mol": 473.2}
{"bond": "C-H", "radicals_formed": "CCc1cccc2[c]c(Cc3ccccc3)[nH]c12 + [H]", "bond_dissociation_enthalpy_kj_per_mol": 500.6}